Computed bonds broken and formed (isolated molecules, 298.15 K, bond dissociation enthalpies in kJ/mol, from a machine-learned potential, ±1.8 kJ/mol)

ON1C=CCC1 + hydrogen ([H][H]) -> water (O) + C1=CNCC1: ΔH -206 kJ/mol
  broken: O-N in ON1C=CCC1 190, H-H in hydrogen ([H][H]) 435
  formed: O-H in water (O) 496, N-H in C1=CNCC1 335